Computed electron affinities of radicals (isolated molecules, 298.15 K, ±0.5 kcal/mol):

| radical | anion | electron affinity (kcal/mol) |
| --- | --- | --- |
| [NH]CC1CCO1 | [NH-]CC1CCO1 | 21.4 |
| CC(=O)[CH]OC=CC(F)(F)F | CC(=O)[CH-]OC=CC(F)(F)F | 49.7 |
| CN(C)c1cccc(C(=O)OCC[O])c1 | CN(C)c1cccc(C(=O)OCC[O-])c1 | 54.6 |
| [CH2]C(=O)COC=CC(F)(F)F | [CH2-]C(=O)COC=CC(F)(F)F | 55.3 |
| [O]c1ccc(O)nn1 | [O-]c1ccc(O)nn1 | 65.4 |